# Electron affinities of radicals (calculated, isolated molecules, 298.15 K, machine-learned potential, ±0.5 kcal/mol)

| radical | anion | electron affinity (kcal/mol) |
| --- | --- | --- |
| C#CCC(C)(C)[NH] | C#CCC(C)(C)[NH-] | 25.6 |
| CC(=O)[C]1CNC(F)O1 | CC(=O)[C-]1CNC(F)O1 | 34.8 |
| O=CCSC(=O)[CH]O | O=CCSC(=O)[CH-]O | 47.0 |
| [CH2]C(=O)C1CNC(F)O1 | [CH2-]C(=O)C1CNC(F)O1 | 55.5 |
| [CH2]S(=O)(=O)c1cccs1 | [CH2-]S(=O)(=O)c1cccs1 | 56.4 |
| O=C[CH]SC(=O)CO | O=C[CH-]SC(=O)CO | 57.5 |
| [O]CC(=O)SCC=O | O=CCSC(=O)C[O-] | 70.5 |
| [C]#CCC(C)(C)N | [C-]#CCC(C)(C)N | 71.0 |